**Calculated effects of one substituent (gas phase, 298.15 K, ±0.5 kcal/mol)**

**Bond dissociation enthalpy**

substituent: molecule, product, bond dissociation enthalpy (kcal/mol)
trifluoromethoxy: FC(F)(F)OCCC(Br)C(F)(F)F, FC(F)(F)O[CH]CC(Br)C(F)(F)F + [H], 99.7
4-cyanophenyl: N#Cc1ccc(CCC(Br)C(F)(F)F)cc1, N#Cc1ccc([CH]CC(Br)C(F)(F)F)cc1 + [H], 89.6
carbamoyl: NC(=O)CCC(Br)C(F)(F)F, NC(=O)[CH]CC(Br)C(F)(F)F + [H], 95.6
dihydroxyboryl: OB(O)CCC(Br)C(F)(F)F, OB(O)[CH]CC(Br)C(F)(F)F + [H], 95.6
methoxycarbonyl: COC(=O)CCC(Br)C(F)(F)F, COC(=O)[CH]CC(Br)C(F)(F)F + [H], 95.6
H: CCC(Br)C(F)(F)F, [CH2]CC(Br)C(F)(F)F + [H], 102.2
propargyl: C#CCCCC(Br)C(F)(F)F, C#CC[CH]CC(Br)C(F)(F)F + [H], 100.2
4-chlorophenyl: FC(F)(F)C(Br)CCc1ccc(Cl)cc1, FC(F)(F)C(Br)C[CH]c1ccc(Cl)cc1 + [H], 89.6
2-oxopropyl: CC(=O)CCCC(Br)C(F)(F)F, CC(=O)C[CH]CC(Br)C(F)(F)F + [H], 99.1

bromo: CC(C)N1CCN(Br)CC1, CC(C)N1[CH]CN(Br)CC1 + [H], 91.6
hydroxy: CC(C)N1CCN(O)CC1, CC(C)N1[CH]CN(O)CC1 + [H], 91.9
methyl: CC(C)N1CCN(C)CC1, CC(C)N1[CH]CN(C)CC1 + [H], 92.0
formyl: CC(C)N1CCN(C=O)CC1, CC(C)N1[CH]CN(C=O)CC1 + [H], 94.8
methylsulfonyl: CC(C)N1CCN(S(C)(=O)=O)CC1, CC(C)N1[CH]CN(S(C)(=O)=O)CC1 + [H], 92.6
acetoxy: CC(=O)ON1CCN(C(C)C)CC1, CC(=O)ON1C[CH]N(C(C)C)CC1 + [H], 92.2
acetyl: CC(=O)N1CCN(C(C)C)CC1, CC(=O)N1C[CH]N(C(C)C)CC1 + [H], 91.6
carbamoyl: CC(C)N1CCN(C(N)=O)CC1, CC(C)N1[CH]CN(C(N)=O)CC1 + [H], 91.5
cyclopropyl: CC(C)N1CCN(C2CC2)CC1, CC(C)N1[CH]CN(C2CC2)CC1 + [H], 92.1
ethyl: CCN1CCN(C(C)C)CC1, CCN1C[CH]N(C(C)C)CC1 + [H], 91.9
methoxycarbonyl: COC(=O)N1CCN(C(C)C)CC1, COC(=O)N1C[CH]N(C(C)C)CC1 + [H], 92.1
mercapto: CC(C)N1CCN(S)CC1, CC(C)N1[CH]CN(S)CC1 + [H], 93.5
dimethylamino: CC(C)N1CCN(N(C)C)CC1, CC(C)N1[CH]CN(N(C)C)CC1 + [H], 86.2
trifluoromethyl: CC(C)N1CCN(C(F)(F)F)CC1, CC(C)N1[CH]CN(C(F)(F)F)CC1 + [H], 93.9
nitro: CC(C)N1CCN([N+](=O)[O-])CC1, CC(C)N1[CH]CN([N+](=O)[O-])CC1 + [H], 95.1
phenyl: CC(C)N1CCN(c2ccccc2)CC1, CC(C)N1[CH]CN(c2ccccc2)CC1 + [H], 85.9
H: CC(C)N1CCNCC1, CC(C)N1[CH]CNCC1 + [H], 91.6
vinyl: C=CN1CCN(C(C)C)CC1, C=CN1C[CH]N(C(C)C)CC1 + [H], 92.0
isopropyl: CC(C)N1CCN(C(C)C)CC1, CC(C)N1[CH]CN(C(C)C)CC1 + [H], 92.3
aminomethyl: CC(C)N1CCN(CN)CC1, CC(C)N1[CH]CN(CN)CC1 + [H], 92.0

**Deprotonation enthalpy**

substituent: molecule, product, deprotonation enthalpy (kcal/mol)
acetoxy: CC(=O)Oc1cc(CN)n[nH]1, CC(=O)Oc1cc(CN)n[n-]1, 340.3
carboxy: NCc1cc(C(=O)O)[nH]n1, NCc1cc(C(=O)O)[n-]n1, 340.5
vinyl: C=Cc1cc(CN)n[nH]1, C=Cc1cc(CN)n[n-]1, 345.8
carbamoyl: NCc1cc(C(N)=O)[nH]n1, NCc1cc(C(N)=O)[n-]n1, 338.1
methylsulfonyl: CS(=O)(=O)c1cc(CN)n[nH]1, CS(=O)(=O)c1cc(CN)n[n-]1, 332.0
acetyl: CC(=O)c1cc(CN)n[nH]1, CC(=O)c1cc(CN)n[n-]1, 339.5
cyclopropyl: NCc1cc(C2CC2)[nH]n1, NCc1cc(C2CC2)[n-]n1, 350.1
H: NCc1cc[nH]n1, NCc1cc[n-]n1, 351.0
bromo: NCc1cc(Br)[nH]n1, NCc1cc(Br)[n-]n1, 339.9
tert-butyl: CC(C)(C)c1cc(CN)n[nH]1, CC(C)(C)c1cc(CN)n[n-]1, 349.4
fluoro: NCc1cc(F)[nH]n1, NCc1cc(F)[n-]n1, 341.9
isopropyl: CC(C)c1cc(CN)n[nH]1, CC(C)c1cc(CN)n[n-]1, 350.4
ethyl: CCc1cc(CN)n[nH]1, CCc1cc(CN)n[n-]1, 350.8
acetamido: CC(=O)Nc1cc(CN)n[nH]1, CC(=O)Nc1cc(CN)n[n-]1, 343.2
nitro: NCc1cc([N+](=O)[O-])[nH]n1, NCc1cc([N+](=O)[O-])[n-]n1, 330.1
dimethylamino: CN(C)c1cc(CN)n[nH]1, CN(C)c1cc(CN)n[n-]1, 349.7
methoxy: COc1cc(CN)n[nH]1, COc1cc(CN)n[n-]1, 348.3
cyano: N#Cc1cc(CN)n[nH]1, N#Cc1cc(CN)n[n-]1, 331.8
hydroxy: NCc1cc(O)[nH]n1, NCc1cc(O)[n-]n1, 345.9
trifluoromethyl: NCc1cc(C(F)(F)F)[nH]n1, NCc1cc(C(F)(F)F)[n-]n1, 336.2